## Computed conformers (isolated molecules, atoms numbered as in the SMILES, hydrogens last, ±0.004 eV)

### N#CCC[C@@H](CO)[C@H]1CN[C@@](N)(S)C1

conformer: shape | relative energy (eV)
1: C2-C3-C4-C5 83°; C3-C4-C5-C6 177°; C4-C5-C6-O7 -167°; C5-C6-O7-H22 -74°; C4-C5-C8-C9 175°; hydrogen bond O7-H···N10 1.93 Å | 0.000
2: C2-C3-C4-C5 55°; C3-C4-C5-C6 53°; C4-C5-C6-O7 56°; C5-C6-O7-H22 175°; C4-C5-C8-C9 65° | 0.059
3: C2-C3-C4-C5 -175°; C3-C4-C5-C6 -59°; C4-C5-C6-O7 -47°; C5-C6-O7-H22 -71°; C4-C5-C8-C9 54° | 0.138
4: C2-C3-C4-C5 -82°; C3-C4-C5-C6 -57°; C4-C5-C6-O7 -49°; C5-C6-O7-H22 -69°; C4-C5-C8-C9 -76° | 0.189
5: C2-C3-C4-C5 174°; C3-C4-C5-C6 55°; C4-C5-C6-O7 59°; C5-C6-O7-H22 179°; C4-C5-C8-C9 62° | 0.232

### N#CCC[C@@H](CO)[C@H]1CN[C@](N)(S)C1

1: C2-C3-C4-C5 65°; C3-C4-C5-C6 89°; C4-C5-C6-O7 -55°; C5-C6-O7-H22 -176°; C4-C5-C8-C9 65° | 0.000
2: C2-C3-C4-C5 -85°; C3-C4-C5-C6 57°; C4-C5-C6-O7 -178°; C5-C6-O7-H22 -66°; C4-C5-C8-C9 168°; hydrogen bond O7-H···N10 1.94 Å | 0.001
3: C2-C3-C4-C5 173°; C3-C4-C5-C6 53°; C4-C5-C6-O7 54°; C5-C6-O7-H22 174°; C4-C5-C8-C9 55° | 0.038
4: C2-C3-C4-C5 -73°; C3-C4-C5-C6 -55°; C4-C5-C6-O7 -47°; C5-C6-O7-H22 -172°; C4-C5-C8-C9 58° | 0.043
5: C2-C3-C4-C5 -54°; C3-C4-C5-C6 177°; C4-C5-C6-O7 -65°; C5-C6-O7-H22 -177°; C4-C5-C8-C9 179° | 0.049